Bond lengths and angles of CC(C)(C)[C@H]1CC[C@@H](OC(=O)c2ncon2)C1, computed (gas phase, atoms numbered as in the SMILES, hydrogens last):

{"bond": "C1-C2", "length_angstrom": 1.529}
{"bond": "C2-C3", "length_angstrom": 1.529}
{"bond": "C2-C4", "length_angstrom": 1.529}
{"bond": "C2-C5", "length_angstrom": 1.542}
{"bond": "C5-C6", "length_angstrom": 1.545}
{"bond": "C6-C7", "length_angstrom": 1.528}
{"bond": "C7-C8", "length_angstrom": 1.515}
{"bond": "C8-O9", "length_angstrom": 1.454}
{"bond": "O9-C10", "length_angstrom": 1.327}
{"bond": "C10=O11", "length_angstrom": 1.202}
{"bond": "C10-C12", "length_angstrom": 1.494}
{"bond": "C12:N13", "length_angstrom": 1.377}
{"bond": "N13:C14", "length_angstrom": 1.290}
{"bond": "C14:O15", "length_angstrom": 1.335}
{"bond": "O15:N16", "length_angstrom": 1.390}
{"bond": "C8-C17", "length_angstrom": 1.524}
{"bond": "C17-C5", "length_angstrom": 1.552}
{"bond": "N16:C12", "length_angstrom": 1.306}

{"angle": "C1-C2-C3", "value_degrees": 109.0}
{"angle": "C1-C2-C4", "value_degrees": 108.6}
{"angle": "C1-C2-C5", "value_degrees": 108.8}
{"angle": "C3-C2-C4", "value_degrees": 108.8}
{"angle": "C3-C2-C5", "value_degrees": 112.6}
{"angle": "C4-C2-C5", "value_degrees": 108.9}
{"angle": "C2-C5-C6", "value_degrees": 115.0}
{"angle": "C2-C5-C17", "value_degrees": 115.0}
{"angle": "C6-C5-C17", "value_degrees": 105.0}
{"angle": "C5-C6-C7", "value_degrees": 104.6}
{"angle": "C6-C7-C8", "value_degrees": 102.7}
{"angle": "C7-C8-O9", "value_degrees": 105.0}
{"angle": "C7-C8-C17", "value_degrees": 103.9}
{"angle": "O9-C8-C17", "value_degrees": 110.1}